## Calculated conformers (isolated molecules, atoms numbered as in the SMILES, hydrogens last, from a machine-learned potential, ±0.1 kcal/mol)

### O=C1OC[C@@H](CF)[C@H]1C1CC1

| conformer | shape | relative energy (kcal/mol) |
| --- | --- | --- |
| 1 | C4-C5-C6-F7 -64°; C5-C8-C9-C10 91° | 0.00 |
| 2 | C4-C5-C6-F7 180°; C5-C8-C9-C10 154° | 0.46 |
| 3 | C4-C5-C6-F7 57°; C5-C8-C9-C10 -81° | 0.77 |
| 4 | C4-C5-C6-F7 49°; C5-C8-C9-C10 -94° | 1.45 |
| 5 | C4-C5-C6-F7 50°; C5-C8-C9-C10 159° | 1.54 |

### CP(C)C[C@@](N)(C#N)c1ccc(Cl)cc1

| conformer | shape | relative energy (kcal/mol) |
| --- | --- | --- |
| 1 | C1-P2-C4-C5 -94°; P2-C4-C5-N6 175°; C4-C5-N6-H24 59°; C4-C5-C9-C10 77° | 0.00 |
| 2 | C1-P2-C4-C5 -164°; P2-C4-C5-N6 -178°; C4-C5-N6-H24 60°; C4-C5-C9-C10 74° | 0.76 |
| 3 | C1-P2-C4-C5 -153°; P2-C4-C5-N6 -52°; C4-C5-N6-H24 -177°; C4-C5-C9-C10 79° | 1.05 |
| 4 | C1-P2-C4-C5 97°; P2-C4-C5-N6 66°; C4-C5-N6-H24 -175°; C4-C5-C9-C10 -75° | 1.16 |
| 5 | C1-P2-C4-C5 -65°; P2-C4-C5-N6 174°; C4-C5-N6-H24 59°; C4-C5-C9-C10 66° | 2.78 |

### COc1ccc(N[C@@H](N)C(=O)O)cc1

| conformer | shape | relative energy (kcal/mol) |
| --- | --- | --- |
| 1 | C1-O2-C3-C4 -179°; C5-C6-N7-C8 168°; C6-N7-C8-N9 86°; N7-C8-N9-H22 -84°; N7-C8-C10-O11 30°; hydrogen bond N7-H···O11 2.19 Å; hydrogen bond O12-H···N9 1.94 Å | 0.00 |
| 2 | C1-O2-C3-C4 -1°; C5-C6-N7-C8 165°; C6-N7-C8-N9 87°; N7-C8-N9-H22 33°; N7-C8-C10-O11 30°; hydrogen bond N7-H···O11 2.18 Å; hydrogen bond O12-H···N9 1.93 Å | 0.18 |
| 3 | C1-O2-C3-C4 0°; C5-C6-N7-C8 -111°; C6-N7-C8-N9 83°; N7-C8-N9-H22 153°; N7-C8-C10-O11 -158° | 1.48 |
| 4 | C1-O2-C3-C4 1°; C5-C6-N7-C8 72°; C6-N7-C8-N9 84°; N7-C8-N9-H22 154°; N7-C8-C10-O11 -158° | 1.61 |
| 5 | C1-O2-C3-C4 -180°; C5-C6-N7-C8 155°; C6-N7-C8-N9 86°; N7-C8-N9-H22 53°; N7-C8-C10-O11 6°; hydrogen bond N7-H···O11 2.17 Å | 1.91 |

### COc1cnc(S)cn1

| conformer | shape | relative energy (kcal/mol) |
| --- | --- | --- |
| 1 | C1-O2-C3-C4 179°; N5-C6-S7-H14 -1° | 0.00 |
| 2 | C1-O2-C3-C4 1°; N5-C6-S7-H14 -2° | 3.74 |
| 3 | C1-O2-C3-C4 0°; N5-C6-S7-H14 -180° | 4.29 |

15
COc1cnc(S)cn1 conformer 1, 0.00 kcal/mol
C -2.0419 -0.0998 -1.9444
O -1.1290 -0.9994 -1.3171
C -0.3050 -0.4599 -0.4058
C 0.5936 -1.3260 0.2371
N 1.4443 -0.8828 1.1460
C 1.4078 0.4280 1.4240
S 2.5240 1.0714 2.6272
C 0.5151 1.2754 0.7859
N -0.3485 0.8293 -0.1360
H -1.5068 0.6905 -2.4658
H -2.6049 -0.7070 -2.6440
H -2.7045 0.3492 -1.2078
H 0.6047 -2.3801 -0.0031
H 3.0659 -0.1214 2.8905
H 0.4852 2.3325 1.0133

15
COc1cnc(S)cn1 conformer 2, 3.74 kcal/mol
C -0.8169 1.1845 -2.3760
O -1.4277 0.9488 -1.1182
C -0.6798 0.3252 -0.1893
C 0.6405 -0.0873 -0.3814
N 1.3262 -0.6975 0.5883
C 0.6982 -0.8978 1.7395
S 1.5464 -1.6925 3.0637
C -0.6267 -0.4874 1.9205
N -1.3093 0.1213 0.9630
H -0.5364 0.2473 -2.8581
H 0.0627 1.8214 -2.2733
H -1.5629 1.6916 -2.9767
H 1.1635 0.0648 -1.3129
H 2.6617 -1.8832 2.3529
H -1.1396 -0.6593 2.8580

15
COc1cnc(S)cn1 conformer 3, 4.29 kcal/mol
C -0.6521 -2.0699 1.8096
O 0.2896 -1.8355 0.7752
C 0.2250 -0.6429 0.1552
C -0.6969 0.3613 0.4612
N -0.7021 1.5201 -0.1983
C 0.2017 1.6806 -1.1565
S 0.1476 3.2293 -1.9943
C 1.1210 0.6707 -1.4552
N 1.1310 -0.4817 -0.8022
H -1.6737 -2.0197 1.4307
H -0.4492 -3.0711 2.1721
H -0.5276 -1.3550 2.6240
H -1.4383 0.2487 1.2375
H 1.1638 2.9686 -2.8233
H 1.8602 0.7966 -2.2357

### CC(=O)Nc1cncc2cnc(B(O)O)c(C)c12

| conformer | shape | relative energy (kcal/mol) |
| --- | --- | --- |
| 1 | C1-C2-N4-C5 -179°; C2-N4-C5-C6 -36°; N11-C12-B13-O14 2°; C12-B13-O14-H26 0°; C12-B13-O15-H27 179°; hydrogen bond O14-H···N11 2.03 Å | 0.00 |
| 2 | C1-C2-N4-C5 175°; C2-N4-C5-C6 42°; N11-C12-B13-O14 -1°; C12-B13-O14-H26 0°; C12-B13-O15-H27 -180°; hydrogen bond O14-H···N11 2.03 Å | 0.04 |
| 3 | C1-C2-N4-C5 -2°; C2-N4-C5-C6 98°; N11-C12-B13-O14 -178°; C12-B13-O14-H26 179°; C12-B13-O15-H27 0°; hydrogen bond O15-H···N11 2.05 Å | 0.78 |
| 4 | C1-C2-N4-C5 6°; C2-N4-C5-C6 -95°; N11-C12-B13-O14 106°; C12-B13-O14-H26 -178°; C12-B13-O15-H27 176° | 9.40 |

### CN(C)/C=C/[C@@H](C=O)CCl

| conformer | shape | relative energy (kcal/mol) |
| --- | --- | --- |
| 1 | C1-N2-C4-C5 -147°; C4-C5-C6-C7 115°; C5-C6-C7-O8 116°; C5-C6-C9-Cl10 67° | 0.00 |
| 2 | C1-N2-C4-C5 -8°; C4-C5-C6-C7 112°; C5-C6-C7-O8 98°; C5-C6-C9-Cl10 172° | 0.28 |
| 3 | C1-N2-C4-C5 -150°; C4-C5-C6-C7 -43°; C5-C6-C7-O8 99°; C5-C6-C9-Cl10 169° | 0.57 |
| 4 | C1-N2-C4-C5 -9°; C4-C5-C6-C7 -41°; C5-C6-C7-O8 116°; C5-C6-C9-Cl10 63° | 0.88 |
| 5 | C1-N2-C4-C5 10°; C4-C5-C6-C7 -26°; C5-C6-C7-O8 117°; C5-C6-C9-Cl10 64° | 1.09 |